# Computed conformers (isolated molecules, atoms numbered as in the SMILES, hydrogens last, ±0.4 kJ/mol)

## CCc1ccc(-c2ccc(OC)cc2)o1

{"conformer": "1", "shape": "C1-C2-C3-C4 4°; C5-C6-C7-C8 -179°; C9-C10-O11-C12 0°", "delta_e_kj_per_mol": 0.0}
{"conformer": "2", "shape": "C1-C2-C3-C4 -117°; C5-C6-C7-C8 -5°; C9-C10-O11-C12 -178°", "delta_e_kj_per_mol": 0.1}
{"conformer": "3", "shape": "C1-C2-C3-C4 116°; C5-C6-C7-C8 -5°; C9-C10-O11-C12 1°", "delta_e_kj_per_mol": 0.6}
{"conformer": "4", "shape": "C1-C2-C3-C4 -4°; C5-C6-C7-C8 6°; C9-C10-O11-C12 1°", "delta_e_kj_per_mol": 0.7}

## CCc1ccc(-c2ccc([N+](=O)[O-])cc2)o1

{"conformer": "1", "shape": "C1-C2-C3-C4 -5°; C5-C6-C7-C8 0°; C9-C10-N11-O12 1°", "delta_e_kj_per_mol": 0.0}
{"conformer": "2", "shape": "C1-C2-C3-C4 114°; C5-C6-C7-C8 175°; C9-C10-N11-O12 -1°", "delta_e_kj_per_mol": 0.2}

## CCc1ccc(-c2cccs2)o1

{"conformer": "1", "shape": "C1-C2-C3-C4 116°; C5-C6-C7-C8 175°", "delta_e_kj_per_mol": 0.0}
{"conformer": "2", "shape": "C1-C2-C3-C4 117°; C5-C6-C7-C8 -5°", "delta_e_kj_per_mol": 1.1}
{"conformer": "3", "shape": "C1-C2-C3-C4 -1°; C5-C6-C7-C8 -5°", "delta_e_kj_per_mol": 1.2}

## CCc1ccc(C(=O)OC)o1

{"conformer": "1", "shape": "C1-C2-C3-C4 0°; C5-C6-C7-O8 0°; C6-C7-O9-C10 -180°", "delta_e_kj_per_mol": 0.0}
{"conformer": "2", "shape": "C1-C2-C3-C4 116°; C5-C6-C7-O8 -1°; C6-C7-O9-C10 180°", "delta_e_kj_per_mol": 0.0}
{"conformer": "3", "shape": "C1-C2-C3-C4 117°; C5-C6-C7-O8 180°; C6-C7-O9-C10 180°", "delta_e_kj_per_mol": 0.1}
{"conformer": "4", "shape": "C1-C2-C3-C4 0°; C5-C6-C7-O8 179°; C6-C7-O9-C10 180°", "delta_e_kj_per_mol": 0.2}